Computed bond lengths and angles of CN(c1cccnn1)C1CCCC1 (isolated molecules, atoms numbered as in the SMILES, hydrogens last)

bond: length (Å)
C1-N2: 1.447
N2-C3: 1.369
C3:C4: 1.414
C4:C5: 1.370
C5:C6: 1.397
C6:N7: 1.325
N7:N8: 1.330
N2-C9: 1.460
C9-C10: 1.541
C10-C11: 1.526
C11-C12: 1.529
C12-C13: 1.533
N8:C3: 1.343
C13-C9: 1.551
C1-H14: 1.091
C1-H15: 1.086
C1-H16: 1.094
C4-H17: 1.078
C5-H18: 1.081
C6-H19: 1.080
C9-H20: 1.084
C10-H21: 1.088
C10-H22: 1.093
C11-H23: 1.092
C11-H24: 1.089
C12-H25: 1.093
C12-H26: 1.089
C13-H27: 1.089
C13-H28: 1.090

angle: value (degrees)
C1-N2-C3: 118.3
C1-N2-C9: 118.0
C3-N2-C9: 119.9
N2-C3-C4: 121.2
N2-C3-N8: 117.3
C4-C3-N8: 121.5
C3-C4-C5: 117.2
C4-C5-C6: 118.1
C5-C6-N7: 122.6
C6-N7-N8: 120.1
N7-N8-C3: 120.5
N2-C9-C10: 113.6
N2-C9-C13: 113.4
C10-C9-C13: 105.5